## Reaction enthalpies from bond strengths (computed, isolated molecules, 298.15 K, bond dissociation enthalpies in kJ/mol, ±2 kJ/mol)

C=Cc1cccc(Cl)c1 + methane (C) -> chloromethane (CCl) + styrene (C=Cc1ccccc1); broken Cl-C in C=Cc1cccc(Cl)c1 405.2, C-H in methane (C) 438.0; formed Cl-C in chloromethane (CCl) 349.7, C-H in styrene (C=Cc1ccccc1) 470.9; ΔH 843.2 - 820.6 = 22.6 kJ/mol